Computed electron affinities of radicals (gas phase, 298.15 K, ±0.5 kcal/mol):

radical: anion, electron affinity (kcal/mol)
CSC1=NC(C)=C[N]1: CSc1nc(C)c[n-]1, 52.4
CN1CC[C](C=O)CC1: CN1CC[C-](C=O)CC1, 38.7
[O]P(=O)(O)OC=CF: O=P([O-])(O)OC=CF, 109.9
C=NC[CH]C#N: C=NC[CH-]C#N, 39.0
[O]C(=O)CCSCCO: O=C([O-])CCSCCO, 91.9
O=C(O)[CH]CSCCO: O=C(O)[CH-]CSCCO, 55.0
[O]CCSCCC(=O)O: O=C(O)CCSCC[O-], 58.3